**Conformers of C[C@@H](CO[C@@]12Cc3[nH]cnc3N[C@@H]1CCCN2)c1cscn1 (calculated, isolated molecules, atoms numbered as in the SMILES, hydrogens last, machine-learned potential, ±0.1 kcal/mol)**

| conformer | shape | energy above the lowest (kcal/mol) |
| --- | --- | --- |
| 1 | C1-C2-C3-O4 59°; C2-C3-O4-C5 166°; C3-O4-C5-C6 62°; C1-C2-C18-C19 -20°; O4 on C5 axial; C6 on C5 equatorial; N12 on C13 axial | 0.00 |
| 2 | C1-C2-C3-O4 61°; C2-C3-O4-C5 172°; C3-O4-C5-C6 64°; C1-C2-C18-C19 -16°; O4 on C5 axial; C6 on C5 equatorial; N12 on C13 axial | 0.05 |
| 3 | C1-C2-C3-O4 -177°; C2-C3-O4-C5 -168°; C3-O4-C5-C6 63°; C1-C2-C18-C19 117°; O4 on C5 axial; C6 on C5 equatorial; N12 on C13 axial | 0.65 |
| 4 | C1-C2-C3-O4 -63°; C2-C3-O4-C5 173°; C3-O4-C5-C6 63°; C1-C2-C18-C19 117°; O4 on C5 axial; C6 on C5 equatorial; N12 on C13 axial | 1.14 |
| 5 | C1-C2-C3-O4 60°; C2-C3-O4-C5 164°; C3-O4-C5-C6 61°; C1-C2-C18-C19 147°; O4 on C5 axial; C6 on C5 equatorial; N12 on C13 axial | 2.00 |